Conformers (computed, isolated molecules, atoms numbered as in the SMILES, hydrogens last, ±0.004 eV):

CC(C)[C@H]1C[C@]2(C#Cc3ccccc3)CSC[C@H](OC(F)(F)F)[C@H]12:

conformer,shape,energy above the lowest (eV)
1,C1-C2-C4-C5 64°; C17-C18-O19-C20 115°; C18-O19-C20-F21 60°,0.000
2,C1-C2-C4-C5 -179°; C17-C18-O19-C20 105°; C18-O19-C20-F21 -177°,0.013
3,C1-C2-C4-C5 60°; C17-C18-O19-C20 105°; C18-O19-C20-F21 63°,0.017
4,C1-C2-C4-C5 -72°; C17-C18-O19-C20 124°; C18-O19-C20-F21 -62°,0.037
5,C1-C2-C4-C5 -71°; C17-C18-O19-C20 123°; C18-O19-C20-F21 59°,0.040

CC(C)[C@H]1C[C@]2(C#Cc3ccccc3)CSC[C@H](OC(F)(F)F)[C@@H]12:

conformer,shape,energy above the lowest (eV)
1,C1-C2-C4-C5 50°; C17-C18-O19-C20 92°; C18-O19-C20-F21 59°; C5 on C6 equatorial; C7 on C6 axial; O19 on C18 equatorial; C4 on C24 equatorial,0.000
2,C1-C2-C4-C5 57°; C17-C18-O19-C20 85°; C18-O19-C20-F21 58°,0.059
3,C1-C2-C4-C5 179°; C17-C18-O19-C20 85°; C18-O19-C20-F21 -61°,0.065
4,C1-C2-C4-C5 67°; C17-C18-O19-C20 -60°; C18-O19-C20-F21 73°; C5 on C6 equatorial; C7 on C6 axial; O19 on C18 equatorial; C4 on C24 equatorial,0.107
5,C1-C2-C4-C5 -175°; C17-C18-O19-C20 162°; C18-O19-C20-F21 61°,0.111

CC(C)[C@H]1C[C@]2(C#Cc3ccccc3)CSC[C@@H](OC(F)(F)F)[C@H]12:

conformer,shape,energy above the lowest (eV)
1,C1-C2-C4-C5 66°; C17-C18-O19-C20 -99°; C18-O19-C20-F21 -63°,0.000
2,C1-C2-C4-C5 68°; C17-C18-O19-C20 -112°; C18-O19-C20-F21 179°,0.016
3,C1-C2-C4-C5 -169°; C17-C18-O19-C20 -130°; C18-O19-C20-F21 -177°,0.038
4,C1-C2-C4-C5 176°; C17-C18-O19-C20 -96°; C18-O19-C20-F21 -61°,0.062
5,C1-C2-C4-C5 -57°; C17-C18-O19-C20 -130°; C18-O19-C20-F21 63°,0.063

CC(C)[C@H]1C[C@]2(C#Cc3ccccc3)CSC[C@@H](OC(F)(F)F)[C@@H]12:

conformer,shape,energy above the lowest (eV)
1,C1-C2-C4-C5 62°; C17-C18-O19-C20 -82°; C18-O19-C20-F21 -175°; C5 on C6 equatorial; C7 on C6 axial; O19 on C18 axial; C4 on C24 equatorial,0.000
2,C1-C2-C4-C5 175°; C17-C18-O19-C20 -86°; C18-O19-C20-F21 -60°,0.041
3,C1-C2-C4-C5 175°; C17-C18-O19-C20 -86°; C18-O19-C20-F21 -180°,0.043
4,C1-C2-C4-C5 79°; C17-C18-O19-C20 -100°; C18-O19-C20-F21 56°,0.162
5,C1-C2-C4-C5 -45°; C17-C18-O19-C20 -101°; C18-O19-C20-F21 -65°,0.175